# Electron affinities of radicals, calculated (gas phase, 298.15 K, from a machine-learned potential, ±0.6 kcal/mol)

radical: anion, electron affinity (kcal/mol)
[CH2]S(=O)(=O)c1cccnc1C(=O)OC: [CH2-]S(=O)(=O)c1cccnc1C(=O)OC, 60.9